**Conformers, calculated (isolated molecules, atoms numbered as in the SMILES, hydrogens last, ±0.4 kJ/mol)**

**O=N[C@@H](CC(F)(F)F)[N+](=O)[O-]**

conformer,shape,ΔE (kJ/mol)
1,O1-N2-C3-C4 44°; N2-C3-C4-C5 -164°; C3-C4-C5-F6 61°; N2-C3-N9-O10 99°,0.00
2,O1-N2-C3-C4 117°; N2-C3-C4-C5 -83°; C3-C4-C5-F6 180°; N2-C3-N9-O10 -107°,4.83
3,O1-N2-C3-C4 71°; N2-C3-C4-C5 58°; C3-C4-C5-F6 177°; N2-C3-N9-O10 179°,17.05

**O=N[C@@H](CC(F)F)C(=O)O**

conformer,shape,ΔE (kJ/mol)
1,O1-N2-C3-C4 2°; N2-C3-C4-C5 -175°; C3-C4-C5-F6 173°; N2-C3-C8-O9 -112°; C3-C8-O10-H15 -177°,0.00
2,O1-N2-C3-C4 109°; N2-C3-C4-C5 -177°; C3-C4-C5-F6 57°; N2-C3-C8-O9 -115°; C3-C8-O10-H15 -178°,1.71
3,O1-N2-C3-C4 125°; N2-C3-C4-C5 -160°; C3-C4-C5-F6 65°; N2-C3-C8-O9 -88°; C3-C8-O10-H15 -177°,6.02
4,O1-N2-C3-C4 137°; N2-C3-C4-C5 -66°; C3-C4-C5-F6 -62°; N2-C3-C8-O9 13°; C3-C8-O10-H15 -178°,8.93
5,O1-N2-C3-C4 127°; N2-C3-C4-C5 -69°; C3-C4-C5-F6 -179°; N2-C3-C8-O9 107°; C3-C8-O10-H15 177°,9.49

**O=N[C@@H](CC(F)F)Oc1ccccc1**

conformer,shape,ΔE (kJ/mol)
1,O1-N2-C3-C4 -117°; N2-C3-C4-C5 -173°; C3-C4-C5-F6 179°; N2-C3-O8-C9 79°; C3-O8-C9-C10 170°,0.00
2,O1-N2-C3-C4 -123°; N2-C3-C4-C5 -173°; C3-C4-C5-F6 59°; N2-C3-O8-C9 87°; C3-O8-C9-C10 62°,2.95
3,O1-N2-C3-C4 -119°; N2-C3-C4-C5 -63°; C3-C4-C5-F6 -178°; N2-C3-O8-C9 79°; C3-O8-C9-C10 -8°,5.26
4,O1-N2-C3-C4 -123°; N2-C3-C4-C5 75°; C3-C4-C5-F6 177°; N2-C3-O8-C9 79°; C3-O8-C9-C10 -8°,6.67
5,O1-N2-C3-C4 80°; N2-C3-C4-C5 176°; C3-C4-C5-F6 176°; N2-C3-O8-C9 78°; C3-O8-C9-C10 -104°,6.72

**O=N[C@@H](CC(F)F)c1cccs1**

conformer,shape,ΔE (kJ/mol)
1,O1-N2-C3-C4 -8°; N2-C3-C4-C5 -176°; C3-C4-C5-F6 178°; N2-C3-C8-C9 107°,0.00
2,O1-N2-C3-C4 134°; N2-C3-C4-C5 -65°; C3-C4-C5-F6 -62°; N2-C3-C8-C9 99°,2.03
3,O1-N2-C3-C4 142°; N2-C3-C4-C5 -67°; C3-C4-C5-F6 -62°; N2-C3-C8-C9 -84°,2.80
4,O1-N2-C3-C4 -9°; N2-C3-C4-C5 -163°; C3-C4-C5-F6 55°; N2-C3-C8-C9 100°,6.96
5,O1-N2-C3-C4 -11°; N2-C3-C4-C5 -165°; C3-C4-C5-F6 -70°; N2-C3-C8-C9 -69°,10.01